Distorted molecules, calculated positions (Å) and forces (kJ/mol/Å, ±0.9). Atoms in the order of the SMILES, hydrogens last

CC(=O)ON1CC1:

Energy above the relaxed shape: 71.7 kJ/mol

atom x y z Fx Fy Fz
C1 1.673 -0.873 1.585 -21.0 -91.6 281.1
C2 1.188 0.090 0.579 -309.9 -259.3 228.3
O3 1.819 0.747 -0.117 244.2 276.2 -279.6
O4 -0.192 0.037 0.578 65.2 -62.2 57.9
N5 -0.762 0.997 -0.267 -113.4 95.9 9.8
C6 -2.028 0.381 -0.792 47.3 545.8 -177.0
C7 -0.837 0.496 -1.602 178.9 -134.1 -269.8
H8 1.368 -1.929 1.411 -0.2 84.4 -17.9
H9 1.239 -0.619 2.657 91.7 -34.7 -214.2
H10 2.763 -0.848 1.608 -19.1 10.4 11.4
H11 -2.810 1.119 -0.990 28.4 -19.4 36.6
H12 -2.342 -0.455 -0.407 -114.9 -435.6 190.8
H13 -0.292 -0.465 -1.775 -37.8 93.3 14.5
H14 -0.692 1.216 -2.460 -39.7 -69.0 128.1

C=CO[C@H](/C=C\c1cccs1)c1ccc(Cl)cc1:

Energy above the relaxed shape: 56.5 kJ/mol

atom x y z Fx Fy Fz
C1 -2.273 -2.436 0.640 109.8 66.0 -67.4
C2 -1.228 -2.948 -0.008 73.9 -280.2 -48.6
O3 -0.111 -2.360 -0.565 -101.9 -19.6 76.5
C4 -0.057 -0.944 -0.374 -1.6 -1.9 -96.5
C5 -0.990 -0.319 -1.386 129.1 -124.6 -41.5
C6 -1.775 0.705 -1.178 -217.2 158.2 18.6
C7 -1.996 1.428 0.070 108.5 42.4 147.2
C8 -1.092 1.685 1.128 -95.3 -14.4 -145.0
C9 -1.636 2.461 2.151 -130.8 65.7 102.4
C10 -2.984 2.788 1.975 199.3 -142.4 -174.0
S11 -3.513 2.149 0.445 -7.4 21.9 41.2
C12 1.405 -0.536 -0.562 -189.8 51.7 39.3
C13 2.372 -1.403 -0.139 94.8 -151.5 -29.0
C14 3.703 -1.065 -0.266 97.6 236.4 -80.2
C15 4.049 0.238 -0.765 -68.3 -126.8 75.3
Cl16 5.711 0.745 -0.903 -45.2 -25.3 2.2
C17 3.024 1.114 -1.093 165.6 104.6 -74.7
C18 1.722 0.739 -1.016 -120.0 -36.9 30.7
H19 -2.404 -1.388 0.764 -18.9 55.6 17.1
H20 -3.005 -3.095 0.998 -76.0 -70.2 39.4
H21 -1.161 -4.107 -0.131 -1.0 226.9 11.4
H22 -0.401 -0.712 0.638 14.4 1.5 0.3
H23 -1.016 -0.774 -2.383 23.8 2.1 44.3
H24 -2.469 1.011 -1.970 40.1 -15.9 12.3
H25 -0.067 1.401 1.079 51.1 -16.4 3.7
H26 -1.107 2.782 3.049 -2.2 -16.5 -35.4
H27 -3.618 3.343 2.592 -76.2 61.1 66.4
H28 2.128 -2.440 0.123 -5.5 66.4 13.5
H29 4.529 -1.690 -0.037 26.5 -71.2 30.2
H30 3.262 2.093 -1.507 8.5 -16.9 25.1
H31 0.942 1.456 -1.272 14.1 -29.6 -5.1

CO/N=C/C=C\Cl:

Energy above the relaxed shape: 41.3 kJ/mol

atom x y z Fx Fy Fz
C1 0.483 -1.547 2.364 -193.2 194.2 78.3
O2 0.910 -0.992 1.171 -14.8 111.0 -202.3
N3 -0.161 -0.280 0.567 55.2 1.2 -42.6
C4 0.191 0.295 -0.562 19.5 -206.2 362.6
C5 -0.762 1.023 -1.231 -340.8 55.4 20.0
C6 -0.578 1.587 -2.404 -42.9 151.2 -161.0
Cl7 0.934 1.587 -3.249 -23.1 -0.4 5.3
H8 1.305 -2.029 2.744 187.8 -109.8 96.5
H9 -0.312 -2.251 2.225 -55.6 -31.4 -10.9
H10 0.163 -0.728 3.069 18.3 -87.4 -52.5
H11 1.176 0.221 -0.888 155.8 -15.6 -65.3
H12 -1.817 1.079 -0.802 161.9 -6.0 -48.3
H13 -1.371 2.188 -2.887 71.8 -56.2 20.2

C=C(CO/C=C/S)CC(C)=O:

Energy above the relaxed shape: 496.0 kJ/mol

atom x y z Fx Fy Fz
C1 -1.810 1.842 1.010 -654.6 850.9 585.1
C2 -1.015 0.965 0.819 738.4 -868.4 -204.3
C3 -0.820 0.537 -0.636 257.6 45.8 2.6
O4 -0.718 -0.848 -0.852 -177.8 296.2 1090.5
C5 -0.585 -1.331 -1.908 76.9 -1041.0 -756.9
C6 -0.404 -0.833 -3.095 86.3 252.7 -232.5
S7 -0.196 -1.633 -4.656 -390.0 -67.4 82.5
C8 -0.127 0.246 1.896 -26.7 -285.0 -752.2
C9 1.392 0.280 1.508 -807.1 -330.1 579.9
C10 2.089 -0.565 2.321 728.5 -610.6 293.2
O11 1.731 1.074 0.811 440.9 697.8 -714.4
H12 -2.457 2.327 0.369 -90.4 45.3 -191.8
H13 -2.003 2.362 2.046 71.3 -131.6 -155.2
H14 0.214 0.866 -0.978 -144.1 56.4 17.5
H15 -1.627 0.833 -1.258 -56.6 96.8 -55.1
H16 -0.660 -2.651 -1.847 32.0 361.9 -25.6
H17 -0.367 0.258 -3.107 1.6 -13.4 -40.1
H18 1.017 -1.535 -4.886 333.5 46.8 -15.5
H19 -0.423 -0.833 1.859 7.4 68.9 18.9
H20 -0.366 0.597 2.756 -96.1 227.1 559.2
H21 1.864 -0.717 3.419 -30.5 86.8 -129.4
H22 2.151 -1.720 2.003 -67.2 234.4 10.4
H23 3.264 -0.336 2.244 -233.6 -19.8 33.1